# Reaction enthalpies from bond strengths (calculated, isolated molecules, 298.15 K, bond dissociation enthalpies in kJ/mol, machine-learned potential, ±2 kJ/mol)

NC(CCO)C(=O)O + BrBr (bromine) -> NC(Br)C(=O)O + OCCBr
Broken: C-C in NC(CCO)C(=O)O 305.3, Br-Br in BrBr (bromine) 192.5
Formed: C-Br in NC(Br)C(=O)O 218.8, C-Br in OCCBr 302.7
ΔH = 497.8 - 521.5 = -23.7 kJ/mol

C=CCOC(C=C)OC(C)=O + ClCl (chlorine) -> CC(=O)OCl + C=CCOC(Cl)C=C
Broken: O-C in C=CCOC(C=C)OC(C)=O 313.3, Cl-Cl in ClCl (chlorine) 242.0
Formed: O-Cl in CC(=O)OCl 196.7, C-Cl in C=CCOC(Cl)C=C 289.6
ΔH = 555.3 - 486.3 = 69.0 kJ/mol

Cc1ccc(CC(F)CN)cc1 + [H][H] (hydrogen) -> Cc1ccccc1 (toluene) + CC(F)CN
Broken: C-C in Cc1ccc(CC(F)CN)cc1 435.8, H-H in [H][H] (hydrogen) 435.4
Formed: C-H in Cc1ccccc1 (toluene) 472.4, C-H in CC(F)CN 430.9
ΔH = 871.2 - 903.3 = -32.1 kJ/mol